# Reaction energies (calculated, isolated molecules, 298.15 K, ±0.03 eV)

| reaction | reaction enthalpy (eV) | ΔG (eV) | log10 K |
| --- | --- | --- | --- |
| C=CC(SC1CC=CCC1CC(=O)O)C(=C)C = C=CC(SC=CCC(=O)O)C(=C)C + C=CC=C | 1.744 | 1.058 | -17.9 |
| C=CC(SC(O)CCC(=O)O)C(=C)C = C=CC(SC=CCC(=O)O)C(=C)C + O | 0.449 | -0.065 | 1.1 |
| C=CC(SC=CC(Cl)C(=O)O)C(=C)C + Cl = C=CC(SC=CCC(=O)O)C(=C)C + ClCl | 1.054 | 1.041 | -17.6 |
| C=CC(SCC(Cl)CC(=O)O)C(=C)C = C=CC(SC=CCC(=O)O)C(=C)C + Cl | 0.637 | 0.141 | -2.4 |
| C=CC(Cl)(SC=CCC(=O)O)C(=C)C + Cl = C=CC(SC=CCC(=O)O)C(=C)C + ClCl | 1.171 | 1.117 | -18.9 |
| C=CC(SC(Br)CCC(=O)O)C(=C)C = C=CC(SC=CCC(=O)O)C(=C)C + Br | 0.712 | 0.207 | -3.5 |
| C=CC(SC=CCC(=O)O)C(C)(Br)CBr = C=CC(SC=CCC(=O)O)C(=C)C + BrBr | 1.212 | 0.663 | -11.2 |
| C=CC(SC=CCC(=O)O)C(C)C = C=CC(SC=CCC(=O)O)C(=C)C + [H][H] | 1.269 | 0.888 | -15.0 |
| C=CC(SC=CC)C(F)(F)F + O=C=O = C=CC(SC=CCC(=O)O)C(F)(F)F | 0.337 | 0.842 | -14.2 |
| C=CC(S(=O)C=CCC(=O)O)C(F)(F)F + O = C=CC(SC=CCC(=O)O)C(F)(F)F + OO | 2.047 | 2.014 | -34.0 |
| C=CSC(C=C)C(F)(F)F + CCC(=O)O = C=CC(SC=CCC(=O)O)C(F)(F)F + C | -0.182 | -0.030 | 0.5 |
| C=CC(SC=CCC(=O)OC)C(F)(F)F + O = C=CC(SC=CCC(=O)O)C(F)(F)F + CO | 0.215 | 0.182 | -3.1 |
| C=CC(SC=CCC(=O)NC)C(F)(F)F + O = C=CC(SC=CCC(=O)O)C(F)(F)F + CN | 0.294 | 0.279 | -4.7 |
| CC(O)C(SC=CCC(=O)O)C(F)(F)F = C=CC(SC=CCC(=O)O)C(F)(F)F + O | 0.526 | 0.025 | -0.4 |
| C=CC(SCC(Br)CC(=O)O)C(F)(F)F = C=CC(SC=CCC(=O)O)C(F)(F)F + Br | 0.707 | 0.227 | -3.8 |
| CC(Br)C(SC=CCC(=O)O)C(F)(F)F = C=CC(SC=CCC(=O)O)C(F)(F)F + Br | 0.712 | 0.233 | -3.9 |
| C=CCSC=CCCO + O=C=O = C=CC(SC=CCCO)C(=O)O | 0.314 | 0.864 | -14.6 |
| C=CC(SCC(Cl)CCO)C(=O)O = C=CC(SC=CCCO)C(=O)O + Cl | 0.540 | 0.096 | -1.6 |
| C=CC(SC1CC=CCC1CCO)C(=O)O = C=CC(SC=CCCO)C(=O)O + C=CC=C | 1.437 | 0.881 | -14.9 |
| C=CC(SC=CCCO)C(=O)NC + O = C=CC(SC=CCCO)C(=O)O + CN | 0.355 | 0.358 | -6.0 |
| O=C(O)C(CCBr)SC=CCCO = C=CC(SC=CCCO)C(=O)O + Br | 0.661 | 0.271 | -4.6 |
| CC(O)C(SC=CCCO)C(=O)O = C=CC(SC=CCCO)C(=O)O + O | 0.512 | 0.056 | -0.9 |
| O=C(O)C(SC=CCCO)C1CC=CCC1 = C=CC(SC=CCCO)C(=O)O + C=CC=C | 1.777 | 1.120 | -18.9 |
| C=CSC(C=C)C(=O)O + CCCO = C=CC(SC=CCCO)C(=O)O + C | -0.388 | -0.185 | 3.1 |
| C=CC(SC1CC=CCC1CF)C(=C)C = C=CC(SC=CCF)C(=C)C + C=CC=C | 1.723 | 1.045 | -17.7 |
| C=C(C)C(CCO)SC=CCF = C=CC(SC=CCF)C(=C)C + O | 0.417 | -0.073 | 1.2 |
| C=C(C)C(SC=CCF)C1CC=CCC1 = C=CC(SC=CCF)C(=C)C + C=CC=C | 1.766 | 1.108 | -18.7 |
| C=CC(SC=CC(F)Cl)C(=C)C + Cl = C=CC(SC=CCF)C(=C)C + ClCl | 1.336 | 1.311 | -22.2 |
| C=CC(SCC(Br)CF)C(=C)C = C=CC(SC=CCF)C(=C)C + Br | 0.731 | 0.215 | -3.6 |
| C=CC(SCC(Cl)CF)C(=C)C = C=CC(SC=CCF)C(=C)C + Cl | 0.655 | 0.140 | -2.4 |
| C=C(C)C(CCBr)SC=CCF = C=CC(SC=CCF)C(=C)C + Br | 0.797 | 0.315 | -5.3 |
| C=CC(SC=CCF)C(C)(Br)CBr = C=CC(SC=CCF)C(=C)C + BrBr | 1.202 | 0.655 | -11.1 |
| CC(O)C(SC=CCF)c1ccccc1 = C=CC(SC=CCF)c1ccccc1 + O | 0.574 | 0.081 | -1.4 |
| C=CC(SCC(Br)CF)c1ccccc1 = C=CC(SC=CCF)c1ccccc1 + Br | 0.755 | 0.236 | -4.0 |
| FCC=CSC(CCBr)c1ccccc1 = C=CC(SC=CCF)c1ccccc1 + Br | 0.777 | 0.290 | -4.9 |
| C=CC(SC=CCF)c1cccc(Cl)c1 + Cl = C=CC(SC=CCF)c1ccccc1 + ClCl | 1.269 | 1.239 | -20.9 |
| FCC=CSC(c1ccccc1)C1CC=CCC1 = C=CC(SC=CCF)c1ccccc1 + C=CC=C | 1.755 | 1.105 | -18.7 |
| C=CC(SC=CCF)c1ccccc1[N+](=O)[O-] + O = C=CC(SC=CCF)c1ccccc1 + O[N+](=O)[O-] | 1.149 | 1.038 | -17.5 |
| C=CC + FCC=CSCc1ccccc1 = C=CC(SC=CCF)c1ccccc1 + C | -0.159 | -0.055 | 0.9 |
| C=CC(SC1CC=CCC1CF)c1ccccc1 = C=CC(SC=CCF)c1ccccc1 + C=CC=C | 1.749 | 1.062 | -17.9 |
| C=CC(SC=CCO)C1OC1Cl + Cl = C=CC(SC=CCO)C1CO1 + ClCl | 1.319 | 1.315 | -22.2 |
| OCC=CSC(C1CC=CCC1)C1CO1 = C=CC(SC=CCO)C1CO1 + C=CC=C | 1.680 | 1.047 | -17.7 |
| C=CC(SC(Br)CCO)C1CO1 = C=CC(SC=CCO)C1CO1 + Br | 0.684 | 0.220 | -3.7 |
| C=CC(SC=CC(O)Cl)C1CO1 + Cl = C=CC(SC=CCO)C1CO1 + ClCl | 1.392 | 1.383 | -23.4 |
| C=CC(C1CO1)S(=O)C=CCO + O = C=CC(SC=CCO)C1CO1 + OO | 2.177 | 2.121 | -35.8 |
| CC(O)C(SC=CCO)C1CO1 = C=CC(SC=CCO)C1CO1 + O | 0.538 | 0.070 | -1.2 |
| CCC(SC=CCO)C1CO1 = C=CC(SC=CCO)C1CO1 + [H][H] | 1.324 | 0.985 | -16.6 |
| C=CC(SCCCO)C1CO1 = C=CC(SC=CCO)C1CO1 + [H][H] | 1.272 | 0.877 | -14.8 |